# Computed conformers (gas phase, atoms numbered as in the SMILES, hydrogens last, ±0.4 kJ/mol)

## C=CCc1c(F)cc(C)c2c1NCS2

conformer,shape,energy above the lowest (kJ/mol)
1,C1-C2-C3-C4 -122°; C2-C3-C4-C5 -112°,0.00
2,C1-C2-C3-C4 4°; C2-C3-C4-C5 -109°,0.11
3,C1-C2-C3-C4 0°; C2-C3-C4-C5 -103°,6.37
4,C1-C2-C3-C4 -126°; C2-C3-C4-C5 -114°,7.43
5,C1-C2-C3-C4 -118°; C2-C3-C4-C5 92°,7.57

## Nc1ccc([C@H]2C[C@H]2C(=O)O)cc1

conformer,shape,energy above the lowest (kJ/mol)
1,H14-N1-C2-C3 -156°; C4-C5-C6-C7 33°; C7-C8-C9-O10 10°; C8-C9-O11-H22 -179°,0.00
2,H14-N1-C2-C3 156°; C4-C5-C6-C7 -141°; C7-C8-C9-O10 -168°; C8-C9-O11-H22 176°,3.18
3,H14-N1-C2-C3 26°; C4-C5-C6-C7 -147°; C7-C8-C9-O10 -132°; C8-C9-O11-H22 14°,16.15
4,H14-N1-C2-C3 26°; C4-C5-C6-C7 -10°; C7-C8-C9-O10 -1°; C8-C9-O11-H22 -4°,21.13

## Nc1ccc([C@H]2C[C@@H]2C(=O)O)cc1

conformer,shape,energy above the lowest (kJ/mol)
1,H14-N1-C2-C3 27°; C4-C5-C6-C7 35°; C7-C8-C9-O10 -31°; C8-C9-O11-H22 180°,0.00
2,H14-N1-C2-C3 -157°; C4-C5-C6-C7 53°; C7-C8-C9-O10 -31°; C8-C9-O11-H22 180°,0.32
3,H14-N1-C2-C3 157°; C4-C5-C6-C7 59°; C7-C8-C9-O10 -32°; C8-C9-O11-H22 180°,0.36
4,H14-N1-C2-C3 27°; C4-C5-C6-C7 -121°; C7-C8-C9-O10 -30°; C8-C9-O11-H22 179°,0.59
5,H14-N1-C2-C3 27°; C4-C5-C6-C7 -122°; C7-C8-C9-O10 148°; C8-C9-O11-H22 -179°,4.43

## C=CC/C=C\C(=O)OCC(=O)O

conformer,shape,energy above the lowest (kJ/mol)
1,C1-C2-C3-C4 116°; C2-C3-C4-C5 90°; C4-C5-C6-O7 -9°; C5-C6-O8-C9 177°; C6-O8-C9-C10 -73°,0.00
2,C1-C2-C3-C4 -114°; C2-C3-C4-C5 -92°; C4-C5-C6-O7 11°; C5-C6-O8-C9 -179°; C6-O8-C9-C10 69°,3.31
3,C1-C2-C3-C4 -114°; C2-C3-C4-C5 -93°; C4-C5-C6-O7 13°; C5-C6-O8-C9 179°; C6-O8-C9-C10 -71°,3.37
4,C1-C2-C3-C4 -114°; C2-C3-C4-C5 -99°; C4-C5-C6-O7 -148°; C5-C6-O8-C9 -174°; C6-O8-C9-C10 75°,4.43
5,C1-C2-C3-C4 12°; C2-C3-C4-C5 -116°; C4-C5-C6-O7 -3°; C5-C6-O8-C9 180°; C6-O8-C9-C10 -70°,4.88

## C=Cc1c(OC(C)=O)cnc(C(F)(F)F)c1CNCS

conformer,shape,energy above the lowest (kJ/mol)
1,C1-C2-C3-C4 -46°; C3-C4-O5-C6 -75°; C4-O5-C6-C7 175°; N10-C11-C12-F13 112°; C11-C16-C17-N18 -104°,0.00
2,C1-C2-C3-C4 -52°; C3-C4-O5-C6 102°; C4-O5-C6-C7 -179°; N10-C11-C12-F13 -8°; C11-C16-C17-N18 -100°,5.91
3,C1-C2-C3-C4 -55°; C3-C4-O5-C6 99°; C4-O5-C6-C7 -180°; N10-C11-C12-F13 -129°; C11-C16-C17-N18 -102°,7.52
4,C1-C2-C3-C4 72°; C3-C4-O5-C6 -93°; C4-O5-C6-C7 178°; N10-C11-C12-F13 -121°; C11-C16-C17-N18 118°,8.31
5,C1-C2-C3-C4 -104°; C3-C4-O5-C6 82°; C4-O5-C6-C7 -176°; N10-C11-C12-F13 2°; C11-C16-C17-N18 -119°,9.79

## NCc1cncc(C2CC2)c1

conformer,shape,energy above the lowest (kJ/mol)
1,H12-N1-C2-C3 65°; N1-C2-C3-C4 -132°; C6-C7-C8-C9 145°,0.00
2,H12-N1-C2-C3 -64°; N1-C2-C3-C4 133°; C6-C7-C8-C9 -34°,2.12
3,H12-N1-C2-C3 58°; N1-C2-C3-C4 -97°; C6-C7-C8-C9 -35°,3.71
4,H12-N1-C2-C3 177°; N1-C2-C3-C4 132°; C6-C7-C8-C9 -127°,5.01
5,H12-N1-C2-C3 59°; N1-C2-C3-C4 -94°; C6-C7-C8-C9 -116°,6.54